## Spiral of single atoms of B and N, B14N14, calculated

Start (Å):
B -1.47 -0.06 -0.02
N -1.06 -1.39 -0.06
B 0.15 -2.07 -0.02
N 1.49 -1.74 0.03
B 2.51 -0.84 0.07
N 2.72 0.60 -0.05
B 2.31 1.84 -0.06
N 1.34 3.06 -0.01
B 0.02 3.39 0.01
N -1.41 3.32 0.08
B -2.61 2.63 0.02
N -3.65 1.66 -0.03
B -4.05 0.35 0.07
N -4.09 -1.22 0.01
B -3.85 -2.35 -0.10
N -2.67 -3.65 -0.07
B -1.56 -4.34 0.03
N -0.16 -4.68 -0.10
B 1.26 -4.90 0.06
N 2.54 -4.34 0.03
B 3.70 -3.47 -0.12
N 4.68 -2.48 0.16
B 5.27 -1.10 -0.04
N 5.47 0.24 -0.04
B 5.43 1.69 0.11
N 4.90 2.95 -0.12
B 4.18 4.16 -0.09
N 3.07 5.09 -0.11

Relaxed: B14N14
Energy released: 1717 kJ/mol, ±2%

Relaxed positions (Å):
B -1.11 0.16 -0.48
N -0.37 -0.94 -0.24
B 0.82 -0.70 0.33
N 1.96 -0.41 0.91
B 2.19 0.89 1.18
N 2.31 2.16 1.44
B 2.13 3.35 0.63
N 0.93 3.99 0.33
B -0.25 3.59 0.02
N -1.48 3.11 -0.34
B -1.74 1.84 -0.50
N -2.49 0.64 -0.75
B -3.42 -0.32 -0.50
N -4.12 -1.38 -0.25
B -3.62 -2.59 0.05
N -3.12 -3.76 0.33
B -1.88 -4.21 0.39
N -0.66 -4.68 0.45
B 0.61 -4.38 0.27
N 1.87 -4.11 0.11
B 3.00 -3.50 -0.17
N 4.13 -2.92 -0.47
B 4.78 -1.79 -0.65
N 5.46 -0.69 -0.84
B 5.38 0.62 -0.77
N 5.31 1.93 -0.68
B 4.39 2.78 -0.27
N 3.46 3.64 0.15